Enthalpies of isomers (computed, gas phase, 298.15 K):

C7H11BBrN3O3S (±1.1 kJ/mol)

| isomer | relative enthalpy (kJ/mol) |
| --- | --- |
| OB(O)[C@@]1(Br)CC[C@@H]([C@@H](O)c2cnns2)N1 | 0.0 |
| OB(O)[C@@]1(Br)CC[C@@H]([C@H](O)c2cnns2)N1 | 1.8 |
| OB(O)[C@@]1(Br)CC[C@H]([C@H](O)c2cnns2)N1 | 5.4 |

C7H5F3O2 (±2 kJ/mol)

| isomer | relative enthalpy (kJ/mol) |
| --- | --- |
| O=C1C=CC=C[C@@H]1OC(F)(F)F | 0.0 |
| C#C/C(O)=C/C(=O)CC(F)(F)F | 79.8 |
| C#CCC(=O)/C=C(\O)C(F)(F)F | 99.2 |
| C#CCC(=O)C(=O)CC(F)(F)F | 103.1 |

C12H17N3 (±3 kJ/mol)

| isomer | relative enthalpy (kJ/mol) |
| --- | --- |
| CC(C)(C)c1ccc2nc(CN)[nH]c2c1 | 0.0 |
| CC(C)c1ccc2nc(N(C)C)[nH]c2c1 | 33.7 |
| Cc1ccc(C[C@@](N)(C#N)N(C)C)cc1 | 121.0 |
| CN(C)c1ccc2c(N(C)C)c[nH]c2c1 | 148.3 |
| C=C[C@@H](N/C=C\CN)c1ccc(N)cc1 | 190.6 |
| c1nnnc2c1C[C@@H]1CCCCC[C@H]1C2 | 204.0 |
| C(#Cn1cccc1)C1CNCCCNC1 | 368.9 |
| C#C[C@@H]1CCN([C@H](C#N)NC2CCC2)C1 | 397.1 |

C14H11NO3 (±3 kJ/mol)

| isomer | relative enthalpy (kJ/mol) |
| --- | --- |
| C=C/C=C(\CC(=O)O)C(=O)c1ccc(C#N)cc1 | 0.0 |
| C=C/C=C(/C(=O)CC(=O)O)c1ccc(C#N)cc1 | 4.4 |

C15H21N3O2 (±4 kJ/mol)

| isomer | relative enthalpy (kJ/mol) |
| --- | --- |
| O=C(Nc1cccnc1)N[C@@H]1CC[C@H]2OCCC[C@@H]2C1 | 0.0 |
| O=C(N[C@@H]1CCCCCCO1)c1cnc2c(n1)CCC2 | 55.8 |
| O=C(N[C@@H]1NCCCN1[C@@H](O)C1CC1)c1ccccc1 | 132.3 |
| C=Cc1cnc(CCO)c(/N=C(/OC)[C@@H]2CCNC2)c1 | 193.4 |
| c1cc(O[C@@]23CCC[C@@H]2C[C@H]2CCCC[C@@H]2O3)nnn1 | 212.3 |
| O=C(N[C@@H]1C[C@@]23CCCC[C@H]2CNC[C@@H]13)c1ccno1 | 221.9 |
| CCc1ccc(C[C@@H](CCO)c2conn2)c(NC)c1 | 249.4 |
| OCc1nc(C#C[C@@H]2C[C@@H]3CCCCC[C@H]3CO2)n[nH]1 | 287.9 |

C12H15BF5N2O2PS (±1.4 kJ/mol)

| isomer | relative enthalpy (kJ/mol) |
| --- | --- |
| CP(C)c1cc(B(O)O)n(/C(F)=C(/C(F)(F)F)[C@@]2(F)CNCS2)c1 | 0.0 |
| CP(C)c1cc(B(O)O)n(/C(F)=C(\C(F)(F)F)[C@@]2(F)CNCS2)c1 | 10.1 |

C11H10FNO3 (±1.1 kJ/mol)

| isomer | relative enthalpy (kJ/mol) |
| --- | --- |
| O=C1NC(=O)[C@@H](Oc2ccccc2)[C@@H]1CF | 0.0 |
| O=C1NC(=O)[C@H](CF)[C@@H]1Oc1ccccc1 | 8.1 |

C9H9ClFN3O3S (±3 kJ/mol)

| isomer | relative enthalpy (kJ/mol) |
| --- | --- |
| C=C(F)[C@@H](Cl)N(C)c1onc(C(N)=O)c1SC=O | 0.0 |
| O=S(=O)(c1nnc(/C=N/O)c(F)c1Cl)C1CCC1 | 236.2 |